# Calculated geometry and vibrations (isolated molecules, Å, at the energy minimum)

## O=CC[C@H](CCc1ccccc1)c1ccccc1, C17H18O

36
O=CC[C@H](CCc1ccccc1)c1ccccc1 C17H18O
O -0.1776 -1.4605 -3.1365
C 0.8173 -2.0274 -2.7556
C 1.5533 -1.6963 -1.4862
C 0.7926 -0.7717 -0.5397
C 1.7428 -0.2208 0.5275
C 1.0806 0.7658 1.4926
C 0.5496 1.9884 0.7927
C 1.4295 2.9192 0.2365
C 0.9545 4.0310 -0.4476
C -0.4157 4.2309 -0.5870
C -1.3016 3.3156 -0.0321
C -0.8202 2.2035 0.6531
C -0.3986 -1.4835 0.0641
C -1.6974 -1.1203 -0.2876
C -2.7947 -1.7681 0.2709
C -2.6078 -2.7947 1.1892
C -1.3163 -3.1728 1.5410
C -0.2232 -2.5216 0.9814
H 1.2644 -2.8347 -3.3639
H 1.8248 -2.6344 -0.9933
H 2.5011 -1.2385 -1.7948
H 0.4125 0.0664 -1.1272
H 2.5750 0.2767 0.0222
H 2.1747 -1.0462 1.0996
H 0.2672 0.2663 2.0207
H 1.8143 1.0658 2.2434
H 2.4971 2.7722 0.3447
H 1.6513 4.7417 -0.8697
H -0.7870 5.0940 -1.1208
H -2.3675 3.4645 -0.1332
H -1.5136 1.4901 1.0790
H -1.8434 -0.3313 -1.0129
H -3.7947 -1.4729 -0.0148
H -3.4591 -3.2986 1.6242
H -1.1599 -3.9727 2.2514
H 0.7759 -2.8248 1.2689

Harmonic vibrations (cm^-1): 18, 33, 38, 60, 64, 94, 126, 132, 192, 211, 223, 264, 326, 361, 410, 413, 423, 440, 502, 536, 549, 586, 627, 628, 690, 707, 712, 715, 755, 765, 781, 809, 857, 861, 870, 916, 928, 941, 973, 987, 988, 1002, 1004, 1005, 1018, 1019, 1043, 1050, 1055, 1087, 1096, 1108, 1120, 1168, 1172, 1179, 1199, 1201, 1209, 1228, 1234, 1247, 1302, 1323, 1331, 1350, 1357, 1374, 1382, 1392, 1405, 1420, 1450, 1486, 1488, 1490, 1496, 1533, 1533, 1632, 1632, 1652, 1654, 1781, 2920, 3009, 3022, 3040, 3051, 3059, 3073, 3090, 3164, 3165, 3175, 3179, 3186, 3188, 3194, 3196, 3206, 3207
Zero-point energy: 799 kJ/mol
Entropy at 298.15 K (vibrations below 60 cm^-1 counted as 60): 539.5 J/(mol K)
Rotational constants (GHz): 0.595, 0.290, 0.258

## ON1CCN=N1, C2H5N3O

11
ON1CCN=N1 C2H5N3O
O -0.3557 2.1100 0.0178
N 0.3237 0.8989 0.2384
C -0.0909 -0.0982 -0.7475
C 0.0936 -1.3476 0.0880
N -0.1704 -0.8578 1.4663
N -0.0768 0.3753 1.5030
H 0.3213 2.7768 0.1574
H 0.5477 -0.0489 -1.6222
H -1.1342 0.0677 -1.0255
H -0.5800 -2.1666 -0.1393
H 1.1219 -1.7097 0.0636

Harmonic vibrations (cm^-1): 178, 300, 352, 404, 586, 629, 724, 860, 885, 932, 1003, 1044, 1100, 1148, 1190, 1249, 1319, 1343, 1416, 1488, 1515, 1578, 3046, 3071, 3154, 3160, 3826
Zero-point energy: 224 kJ/mol
Entropy at 298.15 K (vibrations below 60 cm^-1 counted as 60): 305.7 J/(mol K)
Rotational constants (GHz): 7.986, 3.685, 2.707